## Computed conformers (gas phase, atoms numbered as in the SMILES, hydrogens last, ±0.4 kJ/mol)

### CN(C)C1=C[C@@H]1CCl

conformer,shape,relative energy (kJ/mol)
1,C1-N2-C4-C5 18°; C5-C6-C7-Cl8 -152°,0.0
2,C1-N2-C4-C5 -17°; C5-C6-C7-Cl8 -150°,0.2
3,C1-N2-C4-C5 158°; C5-C6-C7-Cl8 85°,5.3
4,C1-N2-C4-C5 159°; C5-C6-C7-Cl8 -40°,5.4
5,C1-N2-C4-C5 -157°; C5-C6-C7-Cl8 85°,5.5

### CN(C)C1=C[C@@H]1CN

conformer,shape,relative energy (kJ/mol)
1,C1-N2-C4-C5 -159°; C5-C6-C7-N8 -32°; C6-C7-N8-H19 -58°,0.0
2,C1-N2-C4-C5 19°; C5-C6-C7-N8 -33°; C6-C7-N8-H19 -62°,0.4
3,C1-N2-C4-C5 158°; C5-C6-C7-N8 82°; C6-C7-N8-H19 -55°,1.5
4,C1-N2-C4-C5 -16°; C5-C6-C7-N8 -140°; C6-C7-N8-H19 72°,1.6
5,C1-N2-C4-C5 -17°; C5-C6-C7-N8 87°; C6-C7-N8-H19 -179°,2.9

### CN(C)C1=C[C@@H]1Cc1ccccc1

conformer,shape,relative energy (kJ/mol)
1,C1-N2-C4-C5 -17°; C5-C6-C7-C8 -147°; C6-C7-C8-C9 93°,0.0
2,C1-N2-C4-C5 20°; C5-C6-C7-C8 -147°; C6-C7-C8-C9 114°,2.0
3,C1-N2-C4-C5 21°; C5-C6-C7-C8 -141°; C6-C7-C8-C9 111°,2.0
4,C1-N2-C4-C5 162°; C5-C6-C7-C8 -36°; C6-C7-C8-C9 77°,3.0
5,C1-N2-C4-C5 -158°; C5-C6-C7-C8 84°; C6-C7-C8-C9 90°,5.3

### CN(C)C1=C[C@@H]1S(C)(=O)=O

conformer,shape,relative energy (kJ/mol)
1,C1-N2-C4-C5 17°; C5-C6-S7-C8 72°,0.0
2,C1-N2-C4-C5 -13°; C5-C6-S7-C8 87°,5.8
3,C1-N2-C4-C5 -19°; C5-C6-S7-C8 -23°,8.4

### CN(C)C1=C[C@@H]1c1ccc([N+](=O)[O-])cc1

conformer,shape,relative energy (kJ/mol)
1,C1-N2-C4-C5 16°; C5-C6-C7-C8 156°; C9-C10-N11-O12 -179°,0.0
2,C1-N2-C4-C5 -21°; C5-C6-C7-C8 -29°; C9-C10-N11-O12 -178°,0.2

### CN(C)[C@@H]1C=C1B(O)O

conformer,shape,relative energy (kJ/mol)
1,C1-N2-C4-C5 -62°; C5-C6-B7-O8 101°; C6-B7-O8-H18 179°; C6-B7-O9-H19 1°,0.0
2,C1-N2-C4-C5 146°; C5-C6-B7-O8 16°; C6-B7-O8-H18 0°; C6-B7-O9-H19 179°,2.4
3,C1-N2-C4-C5 145°; C5-C6-B7-O8 171°; C6-B7-O8-H18 0°; C6-B7-O9-H19 179°,4.3